## Computed isomers (isolated molecules, 298.15 K)

### C6H4OS (±0.4 kcal/mol)

{"isomer": "O=C=Cc1cccs1", "delta_h_relative_to_the_lowest_isomer_listed_kcal_per_mol": 0.0}
{"isomer": "C#Cc1ccc(S)o1", "delta_h_relative_to_the_lowest_isomer_listed_kcal_per_mol": 31.9}
{"isomer": "C#Cc1cscc1O", "delta_h_relative_to_the_lowest_isomer_listed_kcal_per_mol": 19.7}

### C10H14O2 (±0.2 kcal/mol)

{"isomer": "CC#C[C@@H]1CC[C@H](C(=O)OC)C1", "delta_h_relative_to_the_lowest_isomer_listed_kcal_per_mol": 0.1}
{"isomer": "CC#C[C@@H]1CC[C@@H](C(=O)OC)C1", "delta_h_relative_to_the_lowest_isomer_listed_kcal_per_mol": 0.0}

### C9H16O2 (±0.2 kcal/mol)

{"isomer": "C[C@@H]1COC(=O)[C@@H]1C(C)(C)C", "delta_h_relative_to_the_lowest_isomer_listed_kcal_per_mol": 2.2}
{"isomer": "C[C@@H]1COC(=O)[C@H]1C(C)(C)C", "delta_h_relative_to_the_lowest_isomer_listed_kcal_per_mol": 0.0}

### C13H19N3O3 (±0.3 kcal/mol)

{"isomer": "CCO[C@@H]1CC[C@@H](OC(=O)c2cncnc2NC)C1", "delta_h_relative_to_the_lowest_isomer_listed_kcal_per_mol": 0.0}
{"isomer": "CCO[C@@H]1CC[C@H](OC(=O)c2cncnc2NC)C1", "delta_h_relative_to_the_lowest_isomer_listed_kcal_per_mol": 1.2}

### C9H14N2O2S3 (±0.3 kcal/mol)

{"isomer": "CS(=O)(=O)[C@@H]1CCC[C@H]1CSc1cnns1", "delta_h_relative_to_the_lowest_isomer_listed_kcal_per_mol": 0.0}
{"isomer": "CS(=O)(=O)[C@@H]1CCC[C@@H]1CSc1cnns1", "delta_h_relative_to_the_lowest_isomer_listed_kcal_per_mol": 3.7}

### C10H12Br2 (±0.5 kcal/mol)

{"isomer": "Cc1ccc([C@@H](Br)CCBr)cc1", "delta_h_relative_to_the_lowest_isomer_listed_kcal_per_mol": 0.0}
{"isomer": "Cc1ccc(CCC(Br)Br)cc1", "delta_h_relative_to_the_lowest_isomer_listed_kcal_per_mol": 3.5}
{"isomer": "BrCC[C@@H](Br)Cc1ccccc1", "delta_h_relative_to_the_lowest_isomer_listed_kcal_per_mol": 1.2}

### C6H10O3 (±0.19 kcal/mol)

{"isomer": "CC/C(O)=C\\C(=O)CO", "delta_h_relative_to_the_lowest_isomer_listed_kcal_per_mol": 8.8}
{"isomer": "CC/C(O)=C/C(=O)CO", "delta_h_relative_to_the_lowest_isomer_listed_kcal_per_mol": 0.0}

### C16H28O (±0.3 kcal/mol)

{"isomer": "C1CCC(OC[C@@H]2C[C@H]3CCCC[C@H]3C2)CC1", "delta_h_relative_to_the_lowest_isomer_listed_kcal_per_mol": 1.1}
{"isomer": "C1CCC(OCC2C[C@@H]3CCCC[C@H]3C2)CC1", "delta_h_relative_to_the_lowest_isomer_listed_kcal_per_mol": 0.0}
{"isomer": "C1CCC(OC[C@H]2C[C@H]3CCCC[C@H]3C2)CC1", "delta_h_relative_to_the_lowest_isomer_listed_kcal_per_mol": 0.8}